Effects of one substituent (computed, isolated molecules, 298.15 K, ±2 kJ/mol):

**Bond dissociation enthalpy**

substituent	molecule	product	bond dissociation enthalpy (kJ/mol)
4-cyanophenyl	CC(Cc1ccc(C#N)cc1)OC(=O)CCCO	C[CH]OC(=O)CCCO + [CH2]c1ccc(C#N)cc1	324
methylthio	CSCC(C)OC(=O)CCCO	[CH2]SC + C[CH]OC(=O)CCCO	347
mercapto	CC(CS)OC(=O)CCCO	C[CH]OC(=O)CCCO + [CH2]S	347
phenoxy	CC(COc1ccccc1)OC(=O)CCCO	C[CH]OC(=O)CCCO + [CH2]Oc1ccccc1	369
H	CC(C)OC(=O)CCCO	[CH3] + C[CH]OC(=O)CCCO	377
difluoromethyl	CC(CC(F)F)OC(=O)CCCO	C[CH]OC(=O)CCCO + [CH2]C(F)F	379
benzyl	CC(CCc1ccccc1)OC(=O)CCCO	C[CH]OC(=O)CCCO + [CH2]Cc1ccccc1	384

**Deprotonation enthalpy**

substituent	molecule	product	deprotonation enthalpy (kJ/mol)
trifluoromethoxy	C[Si](C)(C)CC(=O)OC(F)(F)F	C[Si](C)(C)[CH-]C(=O)OC(F)(F)F	1441
acetoxy	CC(=O)OC(=O)C[Si](C)(C)C	CC(=O)OC(=O)[CH-][Si](C)(C)C	1444
dimethylphosphino	CP(C)C(=O)C[Si](C)(C)C	CP(C)C(=O)[CH-][Si](C)(C)C	1464
fluoro	C[Si](C)(C)CC(=O)F	C[Si](C)(C)[CH-]C(=O)F	1467
isopropenyl	C=C(C)C(=O)C[Si](C)(C)C	C=C(C)C(=O)[CH-][Si](C)(C)C	1486
H	C[Si](C)(C)CC=O	C[Si](C)(C)[CH-]C=O	1486
4-aminophenyl	C[Si](C)(C)CC(=O)c1ccc(N)cc1	C[Si](C)(C)[CH-]C(=O)c1ccc(N)cc1	1488

substituent	molecule	product	deprotonation enthalpy (kJ/mol)
carbamoyl	CC(=O)Cc1cccc(C(N)=O)c1	CC(=O)[CH-]c1cccc(C(N)=O)c1	1431
phosphono	CC(=O)Cc1cccc(P(=O)(O)O)c1	CC(=O)[CH-]c1cccc(P(=O)(O)O)c1	1434
bromo	CC(=O)Cc1cccc(Br)c1	CC(=O)[CH-]c1cccc(Br)c1	1438
dimethoxyphosphoryl	COP(=O)(OC)c1cccc(CC(C)=O)c1	COP(=O)(OC)c1cccc([CH-]C(C)=O)c1	1439
chloromethyl	CC(=O)Cc1cccc(CCl)c1	CC(=O)[CH-]c1cccc(CCl)c1	1446
hydroperoxy	CC(=O)Cc1cccc(OO)c1	CC(=O)[CH-]c1cccc(OO)c1	1446
2-thienyl	CC(=O)Cc1cccc(-c2cccs2)c1	CC(=O)[CH-]c1cccc(-c2cccs2)c1	1448
acetoxy	CC(=O)Cc1cccc(OC(C)=O)c1	CC(=O)[CH-]c1cccc(OC(C)=O)c1	1451
methoxymethyl	COCc1cccc(CC(C)=O)c1	COCc1cccc([CH-]C(C)=O)c1	1453